Isomers of C13H18N4O3, calculated (gas phase, 298.15 K, machine-learned potential, ±0.3 kcal/mol)

isomer	ΔH relative to the lowest isomer listed (kcal/mol)
CO[C@H]1C[C@H]2CC[C@@H](NC(=O)c3conn3)[C@]23N[C@H]3C1	39.5
CO[C@H]1C[C@H]2CC[C@H](NC(=O)c3conn3)[C@@]23N[C@H]3C1	0.0